Calculated binding of pairs of molecules (gas phase, best geometry found, against the relaxed molecules far apart, from a machine-learned potential, ±0.4 kJ/mol):

pair	binding energy (kJ/mol)
CP(C)CS with methyl formate, COC=O	17
pyridine, c1ccncc1 with formamide, NC=O	38